# Bond dissociation enthalpy by substituent (computed, isolated molecules, 298.15 K, machine-learned potential, ±2 kJ/mol)

substituent	molecule	product	bond dissociation enthalpy (kJ/mol)
2-thienyl	N#CCCc1cccs1	N#CC[CH]c1cccs1 + [H]	360
isopropenyl	C=C(C)CCC#N	C=C(C)[CH]CC#N + [H]	368
4-aminophenyl	N#CCCc1ccc(N)cc1	N#CC[CH]c1ccc(N)cc1 + [H]	370
phenyl	N#CCCc1ccccc1	N#CC[CH]c1ccccc1 + [H]	374
4-fluorophenyl	N#CCCc1ccc(F)cc1	N#CC[CH]c1ccc(F)cc1 + [H]	375
dimethylamino	CN(C)CCC#N	CN(C)[CH]CC#N + [H]	385
methoxy	COCCC#N	CO[CH]CC#N + [H]	401
hydroxy	N#CCCO	N#CC[CH]O + [H]	404
phenoxy	N#CCCOc1ccccc1	N#CC[CH]Oc1ccccc1 + [H]	406
cyclopropyl	N#CCCC1CC1	N#CC[CH]C1CC1 + [H]	412
2-hydroxyethyl	N#CCCCCO	N#CC[CH]CCO + [H]	415
cyclobutyl	N#CCCC1CCC1	N#CC[CH]C1CCC1 + [H]	418
ethyl	CCCCC#N	CC[CH]CC#N + [H]	420
isopropyl	CC(C)CCC#N	CC(C)[CH]CC#N + [H]	421
allyl	C=CCCCC#N	C=CC[CH]CC#N + [H]	421
2-oxopropyl	CC(=O)CCCC#N	CC(=O)C[CH]CC#N + [H]	421
benzyl	N#CCCCc1ccccc1	N#CC[CH]Cc1ccccc1 + [H]	422
aminomethyl	N#CCCCN	N#CC[CH]CN + [H]	423
fluoromethyl	N#CCCCF	N#CC[CH]CF + [H]	427
cyanomethyl	N#CCCCC#N	N#CC[CH]CC#N + [H]	428

substituent	molecule	product	bond dissociation enthalpy (kJ/mol)
tert-butyl	COC(=O)c1cscc1C(C)(C)C	COC(=O)c1cs[c]c1C(C)(C)C + [H]	488
isopropyl	COC(=O)c1cscc1C(C)C	COC(=O)c1cs[c]c1C(C)C + [H]	492
cyclopropyl	COC(=O)c1cscc1C1CC1	COC(=O)c1cs[c]c1C1CC1 + [H]	493
ethyl	CCc1cscc1C(=O)OC	CCc1[c]scc1C(=O)OC + [H]	493
dimethylamino	COC(=O)c1cscc1N(C)C	COC(=O)c1cs[c]c1N(C)C + [H]	493
H	COC(=O)c1ccsc1	COC(=O)c1c[c]sc1 + [H]	494
phenyl	COC(=O)c1cscc1-c1ccccc1	COC(=O)c1cs[c]c1-c1ccccc1 + [H]	494
methoxy	COC(=O)c1cscc1OC	COC(=O)c1cs[c]c1OC + [H]	495
hydroxymethyl	COC(=O)c1cscc1CO	COC(=O)c1cs[c]c1CO + [H]	495
acetamido	COC(=O)c1cscc1NC(C)=O	COC(=O)c1cs[c]c1NC(C)=O + [H]	496
acetyl	COC(=O)c1cscc1C(C)=O	COC(=O)c1cs[c]c1C(C)=O + [H]	497
ethynyl	C#Cc1cscc1C(=O)OC	C#Cc1[c]scc1C(=O)OC + [H]	498
amino	COC(=O)c1cscc1N	COC(=O)c1cs[c]c1N + [H]	498
trifluoromethyl	COC(=O)c1cscc1C(F)(F)F	COC(=O)c1cs[c]c1C(F)(F)F + [H]	499
bromo	COC(=O)c1cscc1Br	COC(=O)c1cs[c]c1Br + [H]	500
chloro	COC(=O)c1cscc1Cl	COC(=O)c1cs[c]c1Cl + [H]	501
formyl	COC(=O)c1cscc1C=O	COC(=O)c1cs[c]c1C=O + [H]	502
acetoxy	COC(=O)c1cscc1OC(C)=O	COC(=O)c1cs[c]c1OC(C)=O + [H]	502
hydroxy	COC(=O)c1cscc1O	COC(=O)c1cs[c]c1O + [H]	503
fluoro	COC(=O)c1cscc1F	COC(=O)c1cs[c]c1F + [H]	503

substituent	molecule	product	bond dissociation enthalpy (kJ/mol)
2-thienyl	NC(Cc1ccc(F)cc1)c1cccs1	N[C](Cc1ccc(F)cc1)c1cccs1 + [H]	330
4-aminophenyl	Nc1ccc(C(N)Cc2ccc(F)cc2)cc1	N[C](Cc1ccc(F)cc1)c1ccc(N)cc1 + [H]	345
cyano	N#CC(N)Cc1ccc(F)cc1	N#C[C](N)Cc1ccc(F)cc1 + [H]	349
trimethylsilyl	C[Si](C)(C)C(N)Cc1ccc(F)cc1	C[Si](C)(C)[C](N)Cc1ccc(F)cc1 + [H]	358
mercapto	NC(S)Cc1ccc(F)cc1	N[C](S)Cc1ccc(F)cc1 + [H]	371
H	NCCc1ccc(F)cc1	N[CH]Cc1ccc(F)cc1 + [H]	385
hydroxymethyl	NC(CO)Cc1ccc(F)cc1	N[C](CO)Cc1ccc(F)cc1 + [H]	387
hydroxy	NC(O)Cc1ccc(F)cc1	N[C](O)Cc1ccc(F)cc1 + [H]	393